**Calculated electron affinities of radicals (gas phase, 298.15 K, machine-learned potential, ±2 kJ/mol)**

radical	anion	electron affinity (kJ/mol)
CC(=O)[CH]NC(C(=O)O)S(C)(=O)=O	CC(=O)[CH-]NC(C(=O)O)S(C)(=O)=O	217.7
CC(=O)CN[C](C(=O)O)S(C)(=O)=O	CC(=O)CN[C-](C(=O)O)S(C)(=O)=O	247.6
[CH2]S(=O)(=O)C(NCC(C)=O)C(=O)O	[CH2-]S(=O)(=O)C(NCC(C)=O)C(=O)O	286.7
CC(=O)CNC(C([O])=O)S(C)(=O)=O	CC(=O)CNC(C(=O)[O-])S(C)(=O)=O	414.7